# Vibrations, computed (isolated molecules, harmonic)

## NC(=O)CC(=O)OP(=O)(O)O, C3H6NO6P

Vibrational wavenumbers, cm⁻¹: 29, 58, 61, 139, 173, 196, 260, 275, 347, 367, 381, 409, 461, 474, 497, 547, 567, 578, 677, 713, 777, 838, 918, 935, 988, 997, 1009, 1079, 1100, 1159, 1250, 1258, 1315, 1335, 1431, 1501, 1637, 1736, 1826, 3083, 3157, 3287, 3603, 3745, 3856
Zero-point energy: 3.163 eV
Entropy at 298.15 K (vibrations below 60 cm^-1 counted as 60): 442.7 J/(mol K)
Rotational constants (GHz): 1.693, 0.724, 0.600

## NCC(=O)OP(=O)(O)O, C2H6NO5P

Vibrational wavenumbers, cm⁻¹: 54, 63, 89, 145, 224, 257, 276, 293, 341, 371, 432, 451, 479, 539, 580, 706, 807, 880, 913, 920, 940, 984, 1070, 1126, 1164, 1197, 1209, 1360, 1394, 1401, 1463, 1681, 1792, 3063, 3106, 3520, 3601, 3708, 3853
Zero-point energy: 2.880 eV
Entropy at 298.15 K (vibrations below 60 cm^-1 counted as 60): 416.4 J/(mol K)
Rotational constants (GHz): 3.333, 0.801, 0.761

## O=C(CCCO)OP(=O)(O)O, C4H9O6P

Vibrational wavenumbers, cm⁻¹: 50, 86, 111, 124, 150, 180, 212, 233, 291, 309, 351, 378, 413, 463, 482, 504, 520, 565, 615, 691, 777, 842, 904, 913, 928, 952, 998, 1026, 1093, 1113, 1126, 1165, 1190, 1239, 1278, 1308, 1329, 1376, 1394, 1404, 1458, 1475, 1487, 1526, 1789, 3035, 3061, 3066, 3086, 3113, 3129, 3618, 3691, 3859
Zero-point energy: 4.121 eV
Entropy at 298.15 K (vibrations below 60 cm^-1 counted as 60): 447.3 J/(mol K)
Rotational constants (GHz): 1.683, 0.692, 0.634